# Calculated reaction thermochemistry (gas phase, 298.15 K, ±0.9 kcal/mol)

reaction,type,ΔH (kcal/mol)
O=C(Oc1ccnc(B(O)O)c1)c1ccccc1 + chlorine (ClCl) = O=C(Oc1ccnc(B(O)O)c1Cl)c1ccccc1 + hydrogen chloride (Cl),chlorination of the aromatic ring,-24.6
O=C(Oc1ccnc(B(O)O)c1)c1ccccc1 + methane (C) = toluene (Cc1ccccc1) + O=COc1ccnc(B(O)O)c1,exchange of groups with methane,10.8
O=C(Oc1ccncc1)C1CCCC1 + nitric acid (O[N+](=O)[O-]) = O=C(Oc1ccnc([N+](=O)[O-])c1)C1CCCC1 + water (O),nitration of the aromatic ring with nitric acid,-28.3
O=C(Oc1ccncc1)C1CCCC1 + chlorine (ClCl) = O=C(Oc1ccncc1)C1(Cl)CCCC1 + hydrogen chloride (Cl),chlorination of a saturated carbon,-28.5